# Enthalpies of isomers (computed, isolated molecules, 298.15 K, machine-learned potential, ±0.3 kcal/mol)

## C10H16ClNO2S

isomer                                   relative enthalpy (kcal/mol)
C#CN[C@@H](CO)[C@@]1(OC)CSC[C@H](Cl)C1   1.8
C#CN[C@@H](CO)[C@]1(OC)CSC[C@H](Cl)C1    2.8
C#CN[C@@H](CO)[C@@]1(OC)CSC[C@@H](Cl)C1  0.0
C#CN[C@@H](CO)[C@]1(OC)CSC[C@@H](Cl)C1   4.8

## C7H6BrN7O3

isomer                                relative enthalpy (kcal/mol)
NC(=O)[C@@H](Oc1nnon1)c1cnnn1/C=C/Br  0.0
NC(=O)[C@@H](Oc1nnon1)c1cnnn1/C=C\Br  1.6